Bonds broken and formed (calculated, isolated molecules, 298.15 K, bond dissociation enthalpies in kcal/mol, from a machine-learned potential, ±0.5 kcal/mol):

O=Cc1ccc(Br)s1 + S -> O=CS + Brc1cccs1
Broken: C-C in O=Cc1ccc(Br)s1 104.3, S-H in S 90.9
Formed: C-S in O=CS 73.9, C-H in Brc1cccs1 117.6
ΔH = 195.2 - 191.5 = 3.7 kcal/mol

ClCC#CCC1CC1 + F -> FC(Cl)C#CCC1CC1 + [H][H]
Broken: C-H in ClCC#CCC1CC1 86.9, F-H in F 136.3
Formed: C-F in FC(Cl)C#CCC1CC1 97.6, H-H in [H][H] 104.1
ΔH = 223.2 - 201.7 = 21.5 kcal/mol